Bond strengths, computed (gas phase, 298.15 K, machine-learned potential, ±0.5 kcal/mol):

**CC(C)C=CC(C=O)C=O**

bond: radicals formed | bond dissociation enthalpy (kcal/mol)
C-C: CC(C)C=C[CH]C=O + formyl radical, [CH]=O | 59.7
C-C: methyl radical, [CH3] + C[CH]C=CC(C=O)C=O | 74.5
C-H: CC(C)C=C[C](C=O)C=O + hydrogen atom, [H] | 74.8
C-H: C[C](C)C=CC(C=O)C=O + hydrogen atom, [H] | 82.7
C-C: [CH]=CC(C)C + O=C[CH]C=O | 89.0
C-H: CC(C)C=CC([C]=O)C=O + hydrogen atom, [H] | 89.1
C-C: isopropyl radical, C[CH]C + [CH]=CC(C=O)C=O | 100.3
C-H: [CH2]C(C)C=CC(C=O)C=O + hydrogen atom, [H] | 102.1
C-H: CC(C)[C]=CC(C=O)C=O + hydrogen atom, [H] | 108.2
C-H: CC(C)C=[C]C(C=O)C=O + hydrogen atom, [H] | 109.2

**CC(C)C=CCC=O**

C-C: [CH2]C=CC(C)C + formyl radical, [CH]=O | 68.7
C-C: methyl radical, [CH3] + C[CH]C=CCC=O | 74.4
C-H: CC(C)C=C[CH]C=O + hydrogen atom, [H] | 79.1
C-H: C[C](C)C=CCC=O + hydrogen atom, [H] | 82.8
C-H: CC(C)C=CC[C]=O + hydrogen atom, [H] | 88.9
C-C: [CH]=CC(C)C + [CH2]C=O | 93.6
C-C: isopropyl radical, C[CH]C + [CH]=CCC=O | 99.5
C-H: [CH2]C(C)C=CCC=O + hydrogen atom, [H] | 102.6
C-H: CC(C)[C]=CCC=O + hydrogen atom, [H] | 108.4
C-H: CC(C)C=[C]CC=O + hydrogen atom, [H] | 108.9

**CC(C=O)C=CCC(=O)O**

C-C: C[CH]C=CCC(=O)O + formyl radical, [CH]=O | 68.1
C-C: methyl radical, [CH3] + O=C[CH]C=CCC(=O)O | 69.4
C-H: C[C](C=O)C=CCC(=O)O + hydrogen atom, [H] | 75.9
C-C: [CH2]C=CC(C)C=O + O=[C]O | 77.7
C-H: CC(C=O)C=C[CH]C(=O)O + hydrogen atom, [H] | 81.4
C-H: CC([C]=O)C=CCC(=O)O + hydrogen atom, [H] | 89.5
C-C: C[CH]C=O + [CH]=CCC(=O)O | 90.4
C-C: [CH]=CC(C)C=O + [CH2]C(=O)O | 97.1
C-H: [CH2]C(C=O)C=CCC(=O)O + hydrogen atom, [H] | 102.7
C-H: CC([C]=CCC(=O)O)C=O + hydrogen atom, [H] | 109.1
C-O: CC(C=O)C=CC[C]=O + hydroxyl radical, [OH] | 109.3
C-H: CC(C=O)C=[C]CC(=O)O + hydrogen atom, [H] | 109.9
O-H: CC(C=O)C=CCC([O])=O + hydrogen atom, [H] | 110.0

**CC=CC(C=O)[Si](C)(C)C**

C-C: CC=C[CH][Si](C)(C)C + formyl radical, [CH]=O | 69.9
C-Si: CC=C[CH]C=O + C[Si](C)C | 72.0
C-H: CC=C[C](C=O)[Si](C)(C)C + hydrogen atom, [H] | 81.6
C-H: [CH2]C=CC(C=O)[Si](C)(C)C + hydrogen atom, [H] | 86.3
C-H: CC=CC([C]=O)[Si](C)(C)C + hydrogen atom, [H] | 88.5
C-Si: CC=CC(C=O)[Si](C)C + methyl radical, [CH3] | 92.4
C-C: [CH]=CC + C[Si](C)(C)[CH]C=O | 93.8
C-C: methyl radical, [CH3] + [CH]=CC(C=O)[Si](C)(C)C | 101.4
C-H: [CH2][Si](C)(C)C(C=O)C=CC + hydrogen atom, [H] | 101.6
C-H: C[C]=CC(C=O)[Si](C)(C)C + hydrogen atom, [H] | 108.1
C-H: CC=[C]C(C=O)[Si](C)(C)C + hydrogen atom, [H] | 108.4

**CCC(C=O)C=Cc1ccc(OC)cc1**

C-O: CCC(C=O)C=Cc1ccc([O])cc1 + methyl radical, [CH3] | 62.0
C-C: ethyl radical, [CH2]C + COc1ccc(C=C[CH]C=O)cc1 | 63.3
C-C: CC[CH]C=Cc1ccc(OC)cc1 + formyl radical, [CH]=O | 63.6
C-H: CC[C](C=O)C=Cc1ccc(OC)cc1 + hydrogen atom, [H] | 72.0
C-H: CCC([C]=O)C=Cc1ccc(OC)cc1 + hydrogen atom, [H] | 89.2
C-C: methyl radical, [CH3] + [CH2]C(C=O)C=Cc1ccc(OC)cc1 | 90.1
C-C: CC[CH]C=O + [CH]=Cc1ccc(OC)cc1 | 91.0
C-H: [CH2]Oc1ccc(C=CC(C=O)CC)cc1 + hydrogen atom, [H] | 97.9
C-H: C[CH]C(C=O)C=Cc1ccc(OC)cc1 + hydrogen atom, [H] | 99.1
C-H: [CH2]CC(C=O)C=Cc1ccc(OC)cc1 + hydrogen atom, [H] | 101.3
C-O: CCC(C=O)C=Cc1cc[c]cc1 + methoxy radical, C[O] | 102.3
C-H: CCC(C=O)C=[C]c1ccc(OC)cc1 + hydrogen atom, [H] | 104.2
C-H: CCC([C]=Cc1ccc(OC)cc1)C=O + hydrogen atom, [H] | 108.7
C-H: CCC(C=O)C=Cc1[c]cc(OC)cc1 + hydrogen atom, [H] | 112.0
C-H: CCC(C=O)C=Cc1c[c]c(OC)cc1 + hydrogen atom, [H] | 113.5
C-C: [CH]=CC(C=O)CC + COc1cc[c]cc1 | 118.3

**CCC=CC(C=O)C1CO1**

C-C: CCC=C[CH]C1CO1 + formyl radical, [CH]=O | 66.5
C-C: CCC=C[CH]C=O + [CH]1CO1 | 73.7
C-C: methyl radical, [CH3] + [CH2]C=CC(C=O)C1CO1 | 75.1
C-H: CCC=C[C](C=O)C1CO1 + hydrogen atom, [H] | 77.2
C-H: C[CH]C=CC(C=O)C1CO1 + hydrogen atom, [H] | 84.4
C-H: CCC=CC([C]=O)C1CO1 + hydrogen atom, [H] | 89.5
C-C: [CH]=CCC + O=C[CH]C1CO1 | 89.9
C-C: ethyl radical, [CH2]C + [CH]=CC(C=O)C1CO1 | 100.9
C-H: [CH2]CC=CC(C=O)C1CO1 + hydrogen atom, [H] | 101.7
C-H: CCC=CC(C=O)[C]1CO1 + hydrogen atom, [H] | 102.9
C-H: CCC=CC(C=O)C1[CH]O1 + hydrogen atom, [H] | 103.9
C-H: CC[C]=CC(C=O)C1CO1 + hydrogen atom, [H] | 108.2
C-H: CCC=[C]C(C=O)C1CO1 + hydrogen atom, [H] | 109.6